Computed positions (Å), molecules relaxed and distorted. Atoms in the order of the SMILES, hydrogens last

## CC(=O)c1cnco1

2470 meV higher:
13
positions
C 0.522 1.140 -1.802
C 0.648 -0.319 -1.027
O 1.175 -1.165 -1.653
C 0.119 -0.394 0.213
C -0.247 -1.469 1.024
N -0.714 -1.218 2.201
C -1.091 0.076 1.888
O -0.641 0.563 0.830
H -0.487 1.509 -1.827
H 0.973 1.205 -2.746
H 1.119 1.837 -0.988
H 0.195 -2.558 0.897
H -1.684 0.720 2.639

Relaxed:
13
positions
C 0.555 1.141 -1.680
C 0.658 -0.229 -1.071
O 1.245 -1.151 -1.599
C 0.012 -0.438 0.233
C -0.092 -1.514 1.053
N -0.819 -1.164 2.177
C -1.111 0.080 1.984
O -0.650 0.605 0.833
H -0.493 1.417 -1.804
H 1.061 1.141 -2.639
H 1.003 1.879 -1.017
H 0.305 -2.500 0.903
H -1.672 0.734 2.627

## Nc1ccc(-c2cccnc2-c2cccs2)cc1

Relaxed:
30
positions
N -2.951 -3.359 -1.552
C -2.034 -2.530 -0.905
C -0.680 -2.863 -0.863
C 0.219 -2.064 -0.170
C -0.204 -0.912 0.492
C 0.759 -0.066 1.236
C 1.296 -0.548 2.429
C 2.161 0.238 3.172
C 2.454 1.507 2.690
N 1.980 1.984 1.545
C 1.156 1.215 0.810
C 0.748 1.835 -0.462
C 0.938 3.162 -0.774
C 0.534 3.490 -2.091
C 0.056 2.404 -2.771
S 0.074 0.992 -1.811
C -1.562 -0.593 0.458
C -2.466 -1.388 -0.226
H -3.786 -2.892 -1.860
H -2.553 -3.921 -2.287
H -0.330 -3.751 -1.376
H 1.269 -2.329 -0.157
H 1.011 -1.535 2.768
H 2.587 -0.112 4.101
H 3.108 2.170 3.243
H 1.366 3.853 -0.068
H 0.596 4.480 -2.514
H -0.320 2.362 -3.779
H -1.909 0.299 0.963
H -3.516 -1.126 -0.239

5863 meV higher:
30
positions
N -2.962 -3.304 -1.490
C -2.061 -2.595 -0.987
C -0.539 -2.816 -0.855
C 0.163 -2.004 -0.242
C -0.101 -0.832 0.584
C 0.728 -0.085 1.210
C 1.266 -0.559 2.438
C 2.137 0.269 3.145
C 2.467 1.413 2.733
N 1.984 1.877 1.474
C 1.233 1.157 0.797
C 0.783 1.928 -0.509
C 0.903 3.329 -0.831
C 0.688 3.502 -2.142
C 0.097 2.378 -2.734
S 0.165 1.051 -1.804
C -1.622 -0.662 0.424
C -2.430 -1.395 -0.332
H -3.764 -2.798 -1.801
H -2.549 -3.914 -2.197
H -0.185 -3.660 -1.363
H 1.199 -2.299 -0.098
H 1.041 -1.544 2.876
H 2.682 -0.186 4.070
H 3.143 2.196 3.217
H 1.377 3.884 -0.131
H 0.520 4.559 -2.515
H -0.267 2.343 -3.746
H -1.842 0.393 0.958
H -3.536 -1.147 -0.267

## C=C(C)[C@@H]1CC[C@@H](CF)CC1

Relaxed:
28
positions
C -0.022 -2.347 -2.510
C -0.105 -2.013 -1.220
C -0.319 -3.055 -0.160
C 0.012 -0.573 -0.786
C 1.222 -0.334 0.123
C 1.351 1.138 0.498
C 0.080 1.653 1.169
C 0.235 3.116 1.506
F -0.878 3.576 2.203
C -1.132 1.409 0.275
C -1.257 -0.063 -0.100
H -0.105 -3.375 -2.833
H 0.135 -1.596 -3.273
H -1.229 -2.860 0.409
H 0.507 -3.072 0.553
H -0.402 -4.044 -0.604
H 0.161 0.026 -1.692
H 2.130 -0.680 -0.375
H 1.112 -0.924 1.037
H 2.210 1.284 1.156
H 1.538 1.725 -0.408
H -0.063 1.107 2.109
H 0.322 3.716 0.599
H 1.108 3.290 2.137
H -1.019 2.008 -0.635
H -2.037 1.755 0.776
H -1.443 -0.647 0.807
H -2.116 -0.214 -0.758

6032 meV higher:
28
positions
C 0.099 -2.277 -2.442
C -0.054 -1.994 -1.185
C -0.366 -3.092 -0.270
C 0.107 -0.578 -0.877
C 1.293 -0.413 0.058
C 1.289 1.214 0.668
C -0.025 1.597 1.173
C 0.196 3.094 1.445
F -0.888 3.601 2.299
C -1.130 1.466 0.334
C -1.188 0.038 -0.233
H -0.190 -3.353 -2.838
H 0.196 -1.671 -3.332
H -1.233 -2.912 0.413
H 0.564 -3.028 0.600
H -0.437 -3.960 -0.568
H 0.188 0.054 -1.641
H 2.199 -0.645 -0.409
H 1.048 -0.942 1.119
H 2.088 1.296 1.216
H 1.414 1.631 -0.219
H -0.050 1.196 2.085
H 0.354 3.706 0.423
H 0.975 3.284 2.026
H -1.061 1.992 -0.606
H -1.986 1.708 0.759
H -1.561 -0.580 0.732
H -2.324 -0.215 -0.716

## C=C(CF)CO/C=C\c1ccc(OC)cc1

9071 meV higher:
31
positions
C -3.771 -2.868 -0.097
C -3.050 -1.794 -0.583
C -3.204 -0.547 0.236
F -3.486 0.592 -0.882
C -2.074 -1.999 -1.671
O -0.912 -1.471 -1.446
C -0.035 -2.209 -0.513
C 0.870 -1.758 0.095
C 1.371 -0.669 0.213
C 2.454 -0.226 1.329
C 3.107 0.891 1.450
C 2.604 2.121 0.771
O 3.083 3.281 1.077
C 2.614 4.381 0.458
C 1.530 1.976 -0.140
C 1.005 0.610 -0.280
H -3.503 -3.841 -0.415
H -4.255 -2.748 0.714
H -3.851 -0.464 1.018
H -2.092 -0.245 0.470
H -2.031 -2.905 -2.100
H -2.409 -1.174 -2.539
H -0.322 -3.350 -0.651
H 1.537 -2.617 0.765
H 2.901 -1.282 1.699
H 3.844 0.982 2.150
H 3.210 5.217 0.977
H 2.721 4.307 -0.715
H 1.529 4.517 0.572
H 1.127 2.710 -0.510
H 0.105 0.571 -1.036

Relaxed:
31
positions
C -3.709 -2.885 -0.053
C -3.035 -1.837 -0.528
C -3.099 -0.497 0.130
F -3.498 0.460 -0.800
C -2.143 -1.933 -1.731
O -0.836 -1.445 -1.442
C -0.117 -2.260 -0.620
C 0.910 -1.839 0.129
C 1.436 -0.488 0.304
C 2.505 -0.303 1.196
C 3.046 0.946 1.433
C 2.527 2.065 0.780
O 3.117 3.253 1.078
C 2.601 4.401 0.434
C 1.472 1.910 -0.114
C 0.938 0.643 -0.348
H -3.614 -3.863 -0.504
H -4.368 -2.789 0.798
H -3.818 -0.493 0.947
H -2.117 -0.197 0.496
H -2.092 -2.965 -2.088
H -2.513 -1.297 -2.533
H -0.413 -3.304 -0.626
H 1.412 -2.621 0.686
H 2.914 -1.161 1.712
H 3.868 1.081 2.122
H 3.188 5.238 0.798
H 2.705 4.328 -0.650
H 1.550 4.556 0.686
H 1.055 2.756 -0.637
H 0.126 0.541 -1.050

## Nc1nccc(CO)n1

Relaxed:
16
positions
N -2.216 -1.416 0.808
C -0.936 -1.010 0.593
N 0.037 -1.803 1.051
C 1.279 -1.399 0.784
C 1.567 -0.240 0.086
C 0.475 0.513 -0.335
C 0.635 1.804 -1.095
O -0.595 2.373 -1.450
N -0.774 0.136 -0.087
H -2.940 -0.734 0.684
H -2.351 -2.139 1.487
H 2.072 -2.036 1.152
H 2.581 0.067 -0.118
H 1.229 1.607 -1.992
H 1.205 2.502 -0.474
H -1.269 1.776 -1.095

1597 meV higher:
16
positions
N -2.234 -1.481 0.768
C -0.960 -1.026 0.542
N 0.115 -1.754 1.066
C 1.226 -1.462 0.807
C 1.542 -0.254 0.095
C 0.497 0.466 -0.346
C 0.608 1.766 -1.120
O -0.606 2.371 -1.458
N -0.770 0.186 -0.050
H -2.884 -0.760 0.679
H -2.342 -2.079 1.488
H 2.159 -2.121 1.135
H 2.567 0.068 -0.087
H 1.276 1.698 -1.959
H 1.188 2.464 -0.454
H -1.188 1.798 -1.108

## C/C(=C\P(C)C)CCO

Relaxed:
24
positions
C -0.925 -1.091 -1.706
C -0.125 -0.971 -0.443
C -0.251 0.039 0.436
P -1.391 1.444 0.289
C -2.095 1.397 1.987
C -0.179 2.806 0.543
C 0.906 -2.047 -0.224
C 2.174 -1.759 -1.026
O 2.810 -0.569 -0.601
H -1.583 -0.240 -1.856
H -0.266 -1.183 -2.572
H -1.529 -2.000 -1.674
H 0.373 0.008 1.329
H -1.314 1.332 2.747
H -2.682 2.299 2.158
H -2.756 0.538 2.084
H 0.432 2.926 -0.350
H 0.470 2.616 1.399
H -0.719 3.738 0.711
H 0.506 -3.015 -0.536
H 1.171 -2.110 0.831
H 2.896 -2.559 -0.877
H 1.942 -1.712 -2.094
H 2.134 0.114 -0.553

349 meV higher:
24
positions
C -0.928 -1.091 -1.702
C -0.116 -0.990 -0.416
C -0.235 0.016 0.429
P -1.401 1.485 0.322
C -2.079 1.386 1.957
C -0.153 2.807 0.534
C 0.915 -2.041 -0.198
C 2.195 -1.762 -1.044
O 2.780 -0.555 -0.587
H -1.594 -0.222 -1.861
H -0.246 -1.158 -2.572
H -1.522 -2.014 -1.674
H 0.356 0.021 1.298
H -1.329 1.367 2.721
H -2.696 2.308 2.182
H -2.776 0.539 2.083
H 0.444 2.922 -0.327
H 0.459 2.610 1.384
H -0.720 3.711 0.718
H 0.484 -3.036 -0.537
H 1.197 -2.102 0.818
H 2.913 -2.568 -0.852
H 1.925 -1.739 -2.109
H 2.108 0.132 -0.585

## N#C/C(C[C@H]1CO1)=N\O

3656 meV higher:
15
positions
N 0.417 0.183 2.688
C 0.073 -0.347 1.817
C 0.037 -1.022 0.516
C 0.601 -0.187 -0.682
C -0.251 0.944 -0.977
C 0.120 2.289 -0.574
O 0.267 1.736 -1.812
N -0.425 -2.117 0.365
O -0.693 -2.768 1.627
H 0.541 -1.122 -1.754
H 1.591 0.035 -0.612
H -1.295 0.727 -1.445
H -0.753 2.826 -0.196
H 1.044 2.349 0.039
H -1.078 -3.502 1.363

Relaxed:
15
positions
N 0.241 0.289 2.687
C 0.170 -0.326 1.709
C 0.116 -1.019 0.447
C 0.595 -0.304 -0.779
C -0.274 0.886 -1.093
C 0.006 2.195 -0.507
O 0.339 1.908 -1.870
N -0.344 -2.211 0.340
O -0.753 -2.718 1.558
H 0.591 -1.011 -1.606
H 1.617 0.046 -0.625
H -1.295 0.659 -1.380
H -0.801 2.902 -0.374
H 0.852 2.302 0.160
H -1.060 -3.600 1.332